Geometry and vibrations (calculated, isolated molecules, Å, at the energy minimum)

**O/N=C/[C@H]1CO[C@@H]1Cl, C4H6ClNO2**

Harmonic vibrations (cm^-1): 51, 84, 155, 203, 273, 339, 402, 412, 434, 553, 757, 871, 897, 946, 951, 994, 1026, 1043, 1093, 1159, 1189, 1225, 1255, 1282, 1303, 1330, 1364, 1456, 1524, 1702, 3071, 3109, 3124, 3133, 3150, 3842
Zero-point energy: 273 kJ/mol
Entropy at 298.15 K (vibrations below 60 cm^-1 counted as 60): 378.4 J/(mol K)
Rotational constants (GHz): 3.464, 0.851, 0.737

14
O/N=C/[C@H]1CO[C@@H]1Cl
O -0.0571 2.1773 0.2875
C 0.1670 0.2022 -0.4788
C -0.2362 -0.9238 0.3996
O -0.5143 -3.0341 0.9460
H 0.5752 -0.1674 -1.4130
H -1.8423 1.1470 -0.1341
Cl 2.3664 1.8767 -0.7821
H -0.3417 -3.8785 0.5236
N -0.0722 -2.1176 -0.0117
H -0.6703 -0.7256 1.3784
C 1.0171 1.2727 0.2269
H -0.9717 1.7767 -1.5666
C -0.8671 1.3402 -0.5752
H 1.4472 1.0543 1.1996

**O/N=C/[C@H]1CS[C@H](N(Cc2nnn[nH]2)C[C@@H]2COSC2)S1, C10H16N6O2S3**

Harmonic vibrations (cm^-1): 24, 25, 40, 52, 67, 77, 90, 99, 110, 125, 161, 179, 193, 206, 257, 263, 271, 295, 319, 323, 376, 411, 426, 428, 429, 460, 500, 522, 582, 595, 652, 679, 705, 712, 727, 732, 748, 775, 791, 814, 824, 839, 895, 921, 925, 949, 961, 987, 992, 1007, 1010, 1037, 1041, 1050, 1076, 1095, 1098, 1109, 1136, 1147, 1154, 1161, 1181, 1193, 1234, 1245, 1249, 1259, 1272, 1280, 1287, 1296, 1317, 1341, 1364, 1367, 1378, 1387, 1406, 1432, 1447, 1470, 1475, 1489, 1498, 1503, 1517, 1601, 1696, 2972, 3007, 3039, 3057, 3067, 3076, 3090, 3092, 3096, 3106, 3118, 3126, 3134, 3139, 3451, 3838
Zero-point energy: 749 kJ/mol
Entropy at 298.15 K (vibrations below 60 cm^-1 counted as 60): 624.3 J/(mol K)
Rotational constants (GHz): 0.395, 0.136, 0.117

37
O/N=C/[C@H]1CS[C@H](N(Cc2nnn[nH]2)C[C@@H]2COSC2)S1
C 2.4790 -1.0955 0.7793
C -2.0363 2.4453 1.3844
H 4.2049 0.2091 0.8713
C 0.1527 -0.2288 -2.6560
C -0.0306 0.6288 0.9584
H -1.1927 -0.9085 -1.1691
N 1.4542 -0.0832 -2.9342
H 2.3193 -1.0102 1.8550
H 0.7419 0.5437 1.7186
H -2.5799 3.2438 0.8793
O 3.6621 -0.2744 -1.0676
H 1.3629 -1.7078 -0.9415
H 2.7534 -3.2142 0.3163
N -0.4861 -0.4888 -3.7751
S -1.5184 -0.1586 1.7047
C 3.3027 0.0765 0.2692
N 1.6316 -0.2685 -4.2544
H -6.8472 0.3809 1.6425
N 0.4641 -0.5010 -4.7478
H -2.9396 0.9586 0.0914
H 2.2499 0.0379 -2.3127
O -6.1093 0.5981 2.2169
H 2.7442 1.0064 0.2049
C 3.3509 -2.3202 0.4851
C -0.4933 -0.0781 -1.3199
N 0.4847 0.0279 -0.2470
H -1.0712 0.8454 -1.3356
S -0.3762 2.3960 0.6775
H -3.9373 1.0859 3.0204
H 4.0711 -2.5048 1.2775
N -5.0404 0.6814 1.3252
C 1.1529 -1.2422 0.0216
C -3.9603 0.9559 1.9408
S 4.2402 -1.8622 -1.0444
H -1.9897 2.6575 2.4515
H 0.4941 -1.9320 0.5681
C -2.7082 1.1002 1.1457

**O/N=C/[C@H]1CS[C@@H](N(Cc2nnn[nH]2)C[C@H]2COSC2)S1, C10H16N6O2S3**

Harmonic vibrations (cm^-1): 28, 36, 48, 56, 61, 80, 95, 105, 124, 131, 151, 199, 217, 232, 249, 271, 285, 296, 333, 339, 368, 399, 429, 441, 449, 482, 509, 533, 557, 643, 671, 675, 708, 720, 732, 739, 760, 761, 772, 785, 815, 841, 880, 906, 911, 942, 950, 955, 962, 1007, 1015, 1028, 1040, 1063, 1081, 1094, 1095, 1108, 1122, 1134, 1143, 1176, 1184, 1202, 1219, 1240, 1249, 1263, 1288, 1291, 1302, 1307, 1310, 1333, 1348, 1350, 1360, 1382, 1400, 1421, 1460, 1477, 1477, 1479, 1493, 1495, 1507, 1602, 1700, 2944, 2978, 3050, 3054, 3056, 3063, 3072, 3079, 3092, 3097, 3126, 3128, 3132, 3140, 3487, 3774
Zero-point energy: 749 kJ/mol
Entropy at 298.15 K (vibrations below 60 cm^-1 counted as 60): 615.8 J/(mol K)
Rotational constants (GHz): 0.305, 0.228, 0.184

37
O/N=C/[C@H]1CS[C@@H](N(Cc2nnn[nH]2)C[C@H]2COSC2)S1
H -0.2828 4.0245 0.3612
N -3.0115 -1.0965 2.2710
H 0.9114 0.2216 2.7188
C 0.7044 2.8212 -1.1427
O -2.6032 1.3410 -1.2251
H 1.4548 4.3586 0.1457
H 1.8317 -0.8827 -1.0734
H 2.3165 -1.6825 0.4338
N 0.9211 -0.0933 0.6202
N -1.7322 -1.5176 2.4632
H -1.4886 1.3496 1.2186
C -0.9661 -0.5196 2.0773
C 0.6936 3.5837 0.1696
N -1.7511 0.4830 1.6772
H 0.9470 3.5030 -1.9610
H -0.5554 -0.7084 -1.4962
C 0.9871 -3.4175 -1.2603
C 1.7946 1.0755 0.5943
H 2.0767 -3.4214 -1.2707
C 0.5193 -0.4812 1.9830
C 0.4069 -2.3012 -0.3716
H 0.9043 -1.4670 2.2477
H -0.6139 1.5980 -2.4565
H -1.7054 -1.6697 -0.5368
S 0.3651 -3.0167 -2.9007
O -1.0942 -2.5569 -2.2519
C -0.5577 2.0998 -1.4939
N -3.0307 0.1018 1.7848
H 0.6233 -4.3974 -0.9600
S 2.1259 1.6880 -1.0743
H 2.7817 0.8693 1.0287
C 1.4678 -1.2375 -0.1089
C -0.7990 -1.7096 -1.1372
N -1.5411 2.0665 -0.6870
H -3.2318 1.2751 -0.4970
S 1.0654 2.4573 1.5441
H 0.0655 -2.7408 0.5659

**O/N=C\[C@H]1CS[C@@H](N(Cc2nnn[nH]2)C[C@H]2COSC2)S1, C10H16N6O2S3**

Harmonic vibrations (cm^-1): 13, 25, 30, 45, 58, 70, 80, 108, 114, 144, 160, 177, 184, 191, 228, 260, 280, 309, 315, 355, 400, 406, 422, 436, 446, 505, 523, 566, 578, 630, 652, 668, 708, 715, 729, 750, 761, 773, 796, 801, 815, 844, 886, 894, 905, 928, 946, 967, 980, 1007, 1012, 1029, 1043, 1054, 1073, 1087, 1106, 1106, 1114, 1142, 1159, 1161, 1182, 1200, 1221, 1243, 1255, 1258, 1268, 1286, 1303, 1307, 1329, 1338, 1360, 1365, 1370, 1384, 1393, 1398, 1431, 1466, 1474, 1479, 1502, 1508, 1519, 1596, 1697, 2973, 3005, 3032, 3062, 3066, 3082, 3088, 3100, 3109, 3114, 3116, 3130, 3144, 3182, 3484, 3841
Zero-point energy: 750 kJ/mol
Entropy at 298.15 K (vibrations below 60 cm^-1 counted as 60): 623.6 J/(mol K)
Rotational constants (GHz): 0.390, 0.143, 0.121

37
O/N=C\[C@H]1CS[C@@H](N(Cc2nnn[nH]2)C[C@H]2COSC2)S1
N 4.0946 -3.5821 -1.4852
C -2.4614 1.2865 -0.6650
H -2.2280 -0.3068 0.7763
H 1.1325 -4.0385 -0.1764
C -0.1523 -0.6699 -0.8272
N 1.1246 2.5511 3.8910
N 0.7689 3.3345 2.9323
H -2.8855 0.5470 -1.3457
C 1.1303 -2.9497 -0.1654
H 0.0829 2.9365 1.0382
C 3.4002 -2.5716 -1.1311
C 1.9259 -2.4093 -1.3497
H 3.9555 -5.2132 -2.3642
S -1.6873 3.8001 -0.4566
O -2.9122 3.2487 0.5564
C -3.5694 2.1534 -0.0756
N 1.0527 1.2482 3.5069
C 0.6439 1.2651 2.2579
H -0.5854 1.9698 -1.5691
H 1.6254 -2.9335 -2.2525
H -2.0623 2.4738 -2.4355
H -4.1421 1.6510 0.7022
H -4.2411 2.5141 -0.8587
H 1.4566 -0.2800 1.0946
C 0.4670 0.0574 1.4027
S 1.5340 -0.6412 -1.5160
C -1.7015 0.6136 0.4869
S -0.5735 -2.4002 -0.3678
N -0.2956 0.3405 0.1960
H -0.8454 -0.4190 -1.6262
H 1.5462 -2.6008 0.7790
C -1.6194 2.2853 -1.4607
H 0.0148 -0.7349 2.0106
N 0.4729 2.5409 1.8872
H -1.7291 1.2816 1.3470
O 3.3081 -4.5441 -2.1307
H 3.9548 -1.8043 -0.6058

**O/N=C/[C@H]1CS[C@H]2NCC[C@@H]2[C@@H]1O, C8H14N2O2S**

Harmonic vibrations (cm^-1): 39, 70, 78, 129, 153, 164, 235, 258, 267, 281, 298, 341, 365, 399, 402, 468, 489, 588, 608, 616, 702, 750, 790, 806, 876, 888, 903, 943, 948, 963, 984, 1004, 1028, 1077, 1096, 1099, 1121, 1135, 1166, 1196, 1204, 1216, 1240, 1246, 1272, 1295, 1304, 1314, 1322, 1331, 1353, 1369, 1383, 1412, 1441, 1444, 1456, 1466, 1505, 1536, 1694, 2996, 3017, 3034, 3043, 3045, 3061, 3068, 3080, 3118, 3123, 3132, 3572, 3843, 3844
Zero-point energy: 595 kJ/mol
Entropy at 298.15 K (vibrations below 60 cm^-1 counted as 60): 469.2 J/(mol K)
Rotational constants (GHz): 1.046, 0.472, 0.439

27
O/N=C/[C@H]1CS[C@H]2NCC[C@@H]2[C@@H]1O
C 0.3874 1.0446 0.2539
C -0.5454 0.7235 -2.1576
C -0.8296 -0.5448 -2.9776
S 0.5882 -2.2104 0.3305
O -2.2193 0.4946 3.8064
N -0.2368 -1.6633 -2.2039
C 0.6279 0.3016 1.5872
H 1.5260 -0.8100 -1.3439
H 1.9930 2.1494 0.2556
H -2.3310 1.1387 4.5087
C 1.4207 -0.9955 1.3916
H 1.5847 -1.4851 2.3503
C -0.3009 0.1574 -0.7625
H -0.4016 -0.4798 -3.9781
H -1.9017 -0.7098 -3.0844
H 2.3933 -0.7618 0.9595
N -0.9802 0.8557 3.2575
H -1.2544 -0.1712 -0.3399
H 1.2242 0.9711 2.2142
C 0.4974 -1.0928 -1.0928
H -1.3690 1.4345 -2.1913
H 0.3513 -2.2493 -2.7763
O 1.6248 1.4667 -0.3085
C -0.6590 0.0639 2.3128
H 0.3573 1.2219 -2.5082
H -1.3047 -0.7650 2.0337
H -0.2427 1.9151 0.4631

**O/N=C/[C@H]1CS[C@@H]2NCC[C@H]2[C@@H]1O, C8H14N2O2S**

Harmonic vibrations (cm^-1): 56, 82, 97, 132, 144, 173, 223, 252, 276, 308, 336, 361, 391, 402, 424, 484, 518, 546, 566, 670, 726, 780, 782, 819, 846, 910, 926, 947, 958, 979, 1008, 1028, 1056, 1068, 1086, 1118, 1132, 1139, 1160, 1174, 1200, 1223, 1254, 1260, 1281, 1292, 1307, 1314, 1323, 1334, 1351, 1353, 1384, 1400, 1438, 1460, 1467, 1472, 1500, 1523, 1699, 2978, 2998, 3027, 3032, 3040, 3056, 3068, 3100, 3108, 3109, 3133, 3495, 3785, 3842
Zero-point energy: 596 kJ/mol
Entropy at 298.15 K (vibrations below 60 cm^-1 counted as 60): 463.3 J/(mol K)
Rotational constants (GHz): 1.286, 0.447, 0.349

27
O/N=C/[C@H]1CS[C@@H]2NCC[C@H]2[C@@H]1O
H -3.4372 0.3531 0.0938
N -2.8679 1.1655 -0.1164
H 0.4678 -0.4700 3.0850
H -0.5923 1.3580 -2.2180
C -0.8975 -0.0549 -0.6170
C -1.5282 0.9010 0.3879
H -1.4010 -1.0212 -0.5084
C -1.3190 0.5961 -1.9321
H -3.5174 0.7437 -2.0796
C 2.2728 -1.1319 1.2714
N 3.1727 -0.8221 0.4261
C 0.5810 -0.2638 -0.3970
C 0.2653 -0.0084 2.1187
S -1.5248 0.2473 2.0638
C 0.8218 -0.8832 0.9856
H 2.0082 -1.1537 -1.3281
H 0.7613 0.9650 2.1105
H -2.7058 2.2905 -1.8920
H 1.0913 0.7087 -0.4359
O 1.0528 -1.1016 -1.4348
H -0.9700 1.8447 0.3931
C -2.6867 1.2454 -1.5879
H -1.3821 -0.1205 -2.7463
O 4.4486 -1.1204 0.9185
H 0.3046 -1.8477 1.0128
H 2.5581 -1.5714 2.2259
H 5.0238 -0.8485 0.2000